**Enthalpies of isomers (computed, isolated molecules, 298.15 K)**

**C14H17NO (±1.1 kJ/mol)**

{"isomer": "CC(C)(C)/C=C(\\O)Cc1ccc(C#N)cc1", "relative_enthalpy_kj_per_mol": 0}
{"isomer": "CC(C)(C)/C=C(/O)Cc1ccc(C#N)cc1", "relative_enthalpy_kj_per_mol": 9}

**C15H24F2N4 (±1.3 kJ/mol)**

{"isomer": "NC[C@H]1CCCCCC[C@H]1CNc1ncncc1C(F)F", "relative_enthalpy_kj_per_mol": 0}
{"isomer": "NC[C@H]1CCCCCC[C@@H]1CNc1ncncc1C(F)F", "relative_enthalpy_kj_per_mol": 6}

**C8H12F3OP (±1 kJ/mol)**

{"isomer": "CP(C)[C@H]1C[C@@H]1/C=C\\OC(F)(F)F", "relative_enthalpy_kj_per_mol": 0}
{"isomer": "CP(C)[C@H]1C[C@H]1/C=C\\OC(F)(F)F", "relative_enthalpy_kj_per_mol": 2}
{"isomer": "CP(C)[C@H]1C[C@@H]1/C=C/OC(F)(F)F", "relative_enthalpy_kj_per_mol": 3}
{"isomer": "CP(C)[C@H]1C[C@H]1/C=C/OC(F)(F)F", "relative_enthalpy_kj_per_mol": 6}

**C8H10N2O2 (±2 kJ/mol)**

{"isomer": "NC(=O)c1cccc(CO)c1N", "relative_enthalpy_kj_per_mol": 0}
{"isomer": "C=Cc1cc(CN)c(C(N)=O)o1", "relative_enthalpy_kj_per_mol": 119}
{"isomer": "CN(C)c1ccccc1[N+](=O)[O-]", "relative_enthalpy_kj_per_mol": 396}

**C16H20N2 (±3 kJ/mol)**

{"isomer": "CC(C)(C)c1ccc(N)c(Cc2ccccn2)c1", "relative_enthalpy_kj_per_mol": 0}
{"isomer": "Cc1ccc([C@H](CN)Cc2ccc(N)cc2)cc1", "relative_enthalpy_kj_per_mol": 17}
{"isomer": "CN(c1ccc2ccccc2c1)[C@H]1CCCNC1", "relative_enthalpy_kj_per_mol": 70}
{"isomer": "CN(C)CNc1cccc(Cc2ccccc2)c1", "relative_enthalpy_kj_per_mol": 93}
{"isomer": "C=Cc1nc(C#C[C@]23CCCCCC[C@H]2C3)c[nH]1", "relative_enthalpy_kj_per_mol": 307}

**C9H12O4 (±1 kJ/mol)**

{"isomer": "COC(=O)[C@H](C=O)/C=C/CC(C)=O", "relative_enthalpy_kj_per_mol": 0}
{"isomer": "COC(=O)[C@H](C=O)/C=C\\CC(C)=O", "relative_enthalpy_kj_per_mol": 2}

**C11H17PS (±1 kJ/mol)**

{"isomer": "CP(C)[C@H]1CC[C@@H](c2cccs2)C1", "relative_enthalpy_kj_per_mol": 0}
{"isomer": "CP(C)[C@H]1CC[C@H](c2cccs2)C1", "relative_enthalpy_kj_per_mol": 2}

**C10H17ClN3O2PS (±1.2 kJ/mol)**

{"isomer": "CC(=O)NC[C@H](C)[C@H](O)[P@](CN)c1sncc1Cl", "relative_enthalpy_kj_per_mol": 0}
{"isomer": "CC(=O)NC[C@H](C)[C@@H](O)[P@@](CN)c1sncc1Cl", "relative_enthalpy_kj_per_mol": 11}
{"isomer": "CC(=O)NC[C@H](C)[C@H](O)[P@@](CN)c1sncc1Cl", "relative_enthalpy_kj_per_mol": 14}
{"isomer": "CC(=O)NC[C@H](C)[C@@H](O)[P@](CN)c1sncc1Cl", "relative_enthalpy_kj_per_mol": 17}